## Calculated bond dissociation enthalpy by substituent (gas phase, 298.15 K, ±0.03 eV)

| substituent | molecule | product | bond dissociation enthalpy (eV) |
| --- | --- | --- | --- |
| H | N#CCC(=O)CCC=O | N#CCC(=O)C[CH]C=O + [H] | 4.058 |
| chloromethyl | N#CCC(=O)CCC(=O)CCl | N#CCC(=O)C[CH]C(=O)CCl + [H] | 4.088 |
| methylsulfonyl | CS(=O)(=O)C(=O)CCC(=O)CC#N | CS(=O)(=O)C(=O)[CH]CC(=O)CC#N + [H] | 4.123 |
| trifluoromethoxy | N#CCC(=O)CCC(=O)OC(F)(F)F | N#CCC(=O)C[CH]C(=O)OC(F)(F)F + [H] | 4.196 |
| dimethylamino | CN(C)C(=O)CCC(=O)CC#N | CN(C)C(=O)[CH]CC(=O)CC#N + [H] | 4.216 |

| substituent | molecule | product | bond dissociation enthalpy (eV) |
| --- | --- | --- | --- |
| 4-pyridyl | O=C(O)C(Nc1ccncc1)c1ccco1 | O=C(O)[CH]c1ccco1 + [NH]c1ccncc1 | 2.432 |
| cyclopropyl | O=C(O)C(NC1CC1)c1ccco1 | O=C(O)[CH]c1ccco1 + [NH]C1CC1 | 2.492 |
| H | NC(C(=O)O)c1ccco1 | [NH2] + O=C(O)[CH]c1ccco1 | 2.799 |
| chloromethyl | O=C(O)C(NCCl)c1ccco1 | O=C(O)[CH]c1ccco1 + [NH]CCl | 2.825 |
| carboxy | O=C(O)NC(C(=O)O)c1ccco1 | [NH]C(=O)O + O=C(O)[CH]c1ccco1 | 3.192 |

| substituent | molecule | product | bond dissociation enthalpy (eV) |
| --- | --- | --- | --- |
| bromo | COC(=O)CC(N)CBr | COC(=O)C[CH]CBr + [NH2] | 3.693 |
| methylthio | COC(=O)CC(N)CSC | COC(=O)C[CH]CSC + [NH2] | 3.760 |
| cyclopropyl | COC(=O)CC(N)CC1CC1 | COC(=O)C[CH]CC1CC1 + [NH2] | 3.789 |
| methoxycarbonyl | COC(=O)CC(N)CC(=O)OC | COC(=O)C[CH]CC(=O)OC + [NH2] | 3.817 |
| acetoxy | COC(=O)CC(N)COC(C)=O | COC(=O)C[CH]COC(C)=O + [NH2] | 3.821 |